## Computed bond lengths and angles (gas phase, atoms numbered as in the SMILES, hydrogens last)

### C=CCC(=O)SCP(C)C

bond	length (Å)
C1=C2	1.331
C2-C3	1.500
C3-C4	1.516
C4=O5	1.207
C4-S6	1.769
S6-C7	1.807
C7-P8	1.849
P8-C9	1.834
P8-C10	1.831
C1-H11	1.082
C1-H12	1.080
C2-H13	1.083
C3-H14	1.092
C3-H15	1.089
C7-H16	1.089
C7-H17	1.091
C9-H18	1.089
C9-H19	1.091
C9-H20	1.090
C10-H21	1.091
C10-H22	1.089
C10-H23	1.088

angle	value (degrees)
C1-C2-C3	123.5
C2-C3-C4	109.9
C3-C4-O5	122.9
C3-C4-S6	113.1
O5-C4-S6	124.0
C4-S6-C7	100.0
S6-C7-P8	118.3
C7-P8-C9	100.2
C7-P8-C10	101.0
C9-P8-C10	99.6

### OB(O)/C=C/C=C/Oc1ccccc1

bond	length (Å)
O1-B2	1.371
B2-O3	1.364
B2-C4	1.550
C4=C5	1.347
C5-C6	1.445
C6=C7	1.338
C7-O8	1.361
O8-C9	1.375
C9:C10	1.389
C10:C11	1.393
C11:C12	1.389
C12:C13	1.393
C13:C14	1.387
C14:C9	1.390
O1-H15	0.956
O3-H16	0.959
C4-H17	1.088
C5-H18	1.086
C6-H19	1.083
C7-H20	1.084
C10-H21	1.080
C11-H22	1.081
C12-H23	1.080
C13-H24	1.081
C14-H25	1.080

angle	value (degrees)
O1-B2-O3	117.4
O1-B2-C4	123.3
O3-B2-C4	119.3
B2-C4-C5	122.1
C4-C5-C6	124.8
C5-C6-C7	121.4
C6-C7-O8	121.3
C7-O8-C9	117.3
O8-C9-C10	122.6
O8-C9-C14	116.4
C10-C9-C14	121.0
C9-C10-C11	119.0
C10-C11-C12	120.6
C11-C12-C13	119.6

### OB(O)/C=C/C=C\Oc1ccccc1

bond	length (Å)
O1-B2	1.362
B2-O3	1.369
B2-C4	1.555
C4=C5	1.347
C5-C6	1.448
C6=C7	1.339
C7-O8	1.365
O8-C9	1.375
C9:C10	1.390
C10:C11	1.387
C11:C12	1.393
C12:C13	1.388
C13:C14	1.393
C14:C9	1.389
O1-H15	0.959
O3-H16	0.957
C4-H17	1.086
C5-H18	1.086
C6-H19	1.081
C7-H20	1.082
C10-H21	1.080
C11-H22	1.081
C12-H23	1.080
C13-H24	1.081
C14-H25	1.080

angle	value (degrees)
O1-B2-O3	117.6
O1-B2-C4	118.1
O3-B2-C4	124.3
B2-C4-C5	124.2
C4-C5-C6	124.3
C5-C6-C7	124.1
C6-C7-O8	121.3
C7-O8-C9	117.2
O8-C9-C10	116.4
O8-C9-C14	122.5
C10-C9-C14	121.0
C9-C10-C11	119.3
C10-C11-C12	120.4
C11-C12-C13	119.6

### OB(O)/C=C\C=C/Oc1ccccc1

bond	length (Å)
O1-B2	1.371
B2-O3	1.365
B2-C4	1.555
C4=C5	1.351
C5-C6	1.448
C6=C7	1.339
C7-O8	1.365
O8-C9	1.374
C9:C10	1.390
C10:C11	1.393
C11:C12	1.389
C12:C13	1.393
C13:C14	1.387
C14:C9	1.391
O1-H15	0.957
O3-H16	0.960
C4-H17	1.087
C5-H18	1.084
C6-H19	1.079
C7-H20	1.082
C10-H21	1.080
C11-H22	1.081
C12-H23	1.080
C13-H24	1.081
C14-H25	1.080

angle	value (degrees)
O1-B2-O3	116.6
O1-B2-C4	121.4
O3-B2-C4	122.0
B2-C4-C5	128.0
C4-C5-C6	125.9
C5-C6-C7	123.1
C6-C7-O8	121.8
C7-O8-C9	117.2
O8-C9-C10	122.5
O8-C9-C14	116.5
C10-C9-C14	120.9
C9-C10-C11	119.1
C10-C11-C12	120.6
C11-C12-C13	119.6